**Electron affinities of radicals, calculated (isolated molecules, 298.15 K, ±0.5 kcal/mol)**

| radical | anion | electron affinity (kcal/mol) |
| --- | --- | --- |
| [O]N=Cc1cccc(OC(F)(F)F)c1 | [O-]N=Cc1cccc(OC(F)(F)F)c1 | 50.9 |
| [O]N=Cc1cccnc1 | [O-]N=Cc1cccnc1 | 47.7 |
| [O]N=Cc1cccnn1 | [O-]N=Cc1cccnn1 | 51.9 |
| [O]N=Cc1ccnc2ccc(NCc3ccccc3)nc12 | [O-]N=Cc1ccnc2ccc(NCc3ccccc3)nc12 | 50.3 |
| ON=Cc1ccnc2ccc([N]Cc3ccccc3)nc12 | ON=Cc1ccnc2ccc([N-]Cc3ccccc3)nc12 | 66.4 |
| [O]N=Cc1ccncc1Cc1ccccn1 | [O-]N=Cc1ccncc1Cc1ccccn1 | 53.3 |
| [O]N=Cc1ccnnc1 | [O-]N=Cc1ccnnc1 | 57.2 |
| [O]N=Cc1ccns1 | [O-]N=Cc1ccns1 | 59.5 |
| [O]N=Cc1ccoc1 | [O-]N=Cc1ccoc1 | 42.5 |
| [O]N=Cc1ccsn1 | [O-]N=Cc1ccsn1 | 48.5 |
| [O]N=Cc1cnc[nH]1 | [O-]N=Cc1cnc[nH]1 | 47.3 |
| ON=CC1=CN=C[N]1 | ON=Cc1cnc[n-]1 | 66.5 |
| [O]N=Cc1cncnc1CCCc1ccnc2ncnnc12 | [O-]N=Cc1cncnc1CCCc1ccnc2ncnnc12 | 63.5 |
| [O]N=Cc1cnco1 | [O-]N=Cc1cnco1 | 49.8 |